Geometry and vibrations, calculated (isolated molecules, Å, at the energy minimum)

C#C[C@@H](C=C)O/C=C\[C@@H]1CO1, C9H10O2:

21
C#C[C@@H](C=C)O/C=C\[C@@H]1CO1
C -0.20 0.57 -3.19
C -0.68 0.74 -2.10
C -1.23 0.94 -0.75
C -2.60 0.38 -0.56
C -3.33 -0.19 -1.51
O -0.40 0.34 0.24
C 0.83 0.93 0.38
C 1.83 0.32 1.00
C 1.76 -1.05 1.52
C 2.52 -1.45 2.71
O 2.97 -1.83 1.41
H 0.22 0.42 -4.15
H -1.26 2.02 -0.56
H -2.98 0.48 0.45
H -4.33 -0.56 -1.30
H -2.96 -0.30 -2.52
H 0.91 1.94 -0.01
H 2.76 0.85 1.12
H 0.86 -1.61 1.29
H 3.14 -0.71 3.21
H 2.16 -2.26 3.33

Vibrational wavenumbers, cm⁻¹: 19, 50, 62, 87, 118, 150, 216, 243, 279, 320, 373, 419, 532, 568, 580, 649, 655, 681, 723, 761, 838, 858, 908, 930, 959, 964, 996, 1012, 1018, 1098, 1112, 1138, 1157, 1171, 1201, 1262, 1281, 1318, 1338, 1368, 1374, 1451, 1473, 1529, 1699, 1726, 2177, 2995, 3106, 3157, 3164, 3169, 3180, 3201, 3207, 3252, 3460
Zero-point energy: 435 kJ/mol
Entropy at 298.15 K (vibrations below 60 cm^-1 counted as 60): 451.9 J/(mol K)
Rotational constants (GHz): 2.202, 0.496, 0.459

C#C[C@@H](C=C)O/C=C/CC#N, C9H9NO:

20
C#C[C@@H](C=C)O/C=C/CC#N
C 0.28 -0.23 -2.70
C -0.27 0.16 -1.70
C -0.95 0.65 -0.50
C -2.36 1.10 -0.74
C -2.94 1.17 -1.93
O -1.02 -0.35 0.51
C 0.13 -0.67 1.15
C 1.35 -0.21 0.92
C 2.56 -0.63 1.71
C 2.25 -1.59 2.77
N 1.99 -2.35 3.60
H 0.77 -0.60 -3.57
H -0.37 1.50 -0.09
H -2.89 1.39 0.16
H -2.42 0.88 -2.84
H -3.96 1.52 -2.03
H -0.07 -1.40 1.93
H 1.55 0.49 0.11
H 3.31 -1.08 1.06
H 3.04 0.24 2.17

Vibrational wavenumbers, cm⁻¹: 38, 66, 77, 116, 138, 176, 187, 216, 290, 324, 333, 360, 400, 523, 564, 610, 652, 660, 679, 722, 781, 883, 911, 958, 963, 978, 992, 1005, 1024, 1068, 1140, 1221, 1243, 1313, 1319, 1335, 1359, 1374, 1389, 1451, 1483, 1699, 1716, 2176, 2302, 3002, 3048, 3083, 3158, 3182, 3204, 3208, 3253, 3460
Zero-point energy: 406 kJ/mol
Entropy at 298.15 K (vibrations below 60 cm^-1 counted as 60): 449.2 J/(mol K)
Rotational constants (GHz): 2.658, 0.500, 0.446

C#C[C@@H](C=C)O/C=C/CCO, C9H12O2:

23
C#C[C@@H](C=C)O/C=C/CCO
C -1.48 -1.58 1.33
C -0.32 -1.30 1.16
C 1.09 -0.96 0.95
C 2.05 -2.01 1.45
C 1.70 -3.09 2.15
O 1.39 -0.79 -0.44
C 0.87 0.31 -1.04
C 0.12 1.27 -0.51
C -0.42 2.40 -1.34
C -1.93 2.29 -1.49
O -2.31 1.09 -2.14
H -2.50 -1.83 1.47
H 1.31 -0.02 1.46
H 3.08 -1.81 1.21
H 0.67 -3.30 2.38
H 2.45 -3.79 2.49
H 1.15 0.32 -2.09
H -0.19 1.24 0.53
H -0.18 3.36 -0.88
H 0.04 2.38 -2.33
H -2.41 2.36 -0.51
H -2.31 3.10 -2.11
H -1.86 0.37 -1.70

Vibrational wavenumbers, cm⁻¹: 31, 45, 79, 102, 136, 152, 191, 208, 268, 312, 331, 352, 396, 404, 512, 541, 586, 649, 652, 679, 680, 810, 878, 906, 926, 962, 966, 983, 999, 1015, 1035, 1097, 1140, 1142, 1191, 1221, 1248, 1318, 1319, 1338, 1359, 1374, 1380, 1384, 1432, 1451, 1481, 1520, 1699, 1705, 2175, 3001, 3004, 3035, 3088, 3104, 3157, 3179, 3182, 3197, 3252, 3458, 3792
Zero-point energy: 498 kJ/mol
Entropy at 298.15 K (vibrations below 60 cm^-1 counted as 60): 459.4 J/(mol K)
Rotational constants (GHz): 2.265, 0.541, 0.473

C#C[C@@H](C=C)O/C=C/F, C7H7FO:

16
C#C[C@@H](C=C)O/C=C/F
C -1.82 0.67 1.34
C -0.98 0.36 0.53
C 0.02 -0.03 -0.46
C 0.05 0.85 -1.68
C -0.79 1.85 -1.92
O 1.34 -0.00 0.08
C 1.66 -0.98 0.96
C 0.85 -1.92 1.45
F 1.36 -2.83 2.30
H -2.55 0.95 2.06
H -0.18 -1.06 -0.78
H 0.84 0.61 -2.38
H -0.72 2.43 -2.82
H -1.58 2.10 -1.22
H 2.70 -0.95 1.26
H -0.20 -2.05 1.27

Vibrational wavenumbers, cm⁻¹: 66, 86, 134, 156, 173, 222, 296, 352, 369, 400, 545, 592, 645, 654, 680, 692, 775, 908, 922, 964, 991, 1005, 1024, 1140, 1161, 1220, 1316, 1321, 1341, 1348, 1376, 1451, 1699, 1724, 2176, 2996, 3158, 3182, 3227, 3252, 3253, 3460
Zero-point energy: 314 kJ/mol
Entropy at 298.15 K (vibrations below 60 cm^-1 counted as 60): 401.1 J/(mol K)
Rotational constants (GHz): 3.227, 0.912, 0.751

C#C[C@@H](C=C)O/C=C\N(C)C, C9H13NO:

24
C#C[C@@H](C=C)O/C=C\N(C)C
C 0.10 2.10 1.86
C -0.54 1.09 1.72
C -1.30 -0.16 1.52
C -2.77 0.05 1.34
C -3.40 1.22 1.47
O -0.83 -0.86 0.37
C 0.40 -1.43 0.54
C 1.38 -1.43 -0.37
N 1.44 -0.86 -1.63
C 2.80 -0.63 -2.10
C 0.56 0.26 -1.92
H 0.66 2.99 1.99
H -1.13 -0.80 2.40
H -3.31 -0.85 1.10
H -2.86 2.12 1.70
H -4.47 1.28 1.33
H 0.54 -1.99 1.47
H 2.25 -2.02 -0.11
H 2.78 -0.42 -3.17
H 3.28 0.22 -1.59
H 3.40 -1.52 -1.93
H 0.69 0.54 -2.96
H -0.47 -0.02 -1.75
H 0.79 1.13 -1.29

Vibrational wavenumbers, cm⁻¹: 26, 37, 52, 96, 130, 157, 208, 211, 226, 260, 288, 314, 362, 412, 434, 522, 565, 614, 644, 665, 671, 734, 768, 860, 901, 909, 960, 994, 1017, 1022, 1080, 1083, 1121, 1128, 1138, 1179, 1259, 1302, 1317, 1336, 1366, 1381, 1436, 1450, 1451, 1484, 1492, 1500, 1513, 1528, 1698, 1731, 2173, 2969, 2980, 2984, 3084, 3096, 3131, 3155, 3156, 3174, 3179, 3190, 3250, 3463
Zero-point energy: 526 kJ/mol
Entropy at 298.15 K (vibrations below 60 cm^-1 counted as 60): 468.2 J/(mol K)
Rotational constants (GHz): 2.054, 0.578, 0.551

C#C[C@@H](C=C)O/C=C/OC(C)=O, C9H10O3:

22
C#C[C@@H](C=C)O/C=C/OC(C)=O
C -1.53 -1.52 -1.89
C -1.63 -0.56 -1.17
C -1.74 0.62 -0.30
C -3.10 1.26 -0.32
C -4.10 0.90 -1.12
O -1.48 0.29 1.07
C -0.19 0.03 1.40
C 0.85 -0.03 0.57
O 2.09 -0.30 1.15
C 3.16 -0.29 0.32
C 4.40 -0.64 1.07
O 3.09 -0.05 -0.86
H -1.44 -2.37 -2.52
H -0.99 1.35 -0.61
H -3.20 2.08 0.37
H -4.00 0.08 -1.81
H -5.04 1.43 -1.09
H -0.08 -0.14 2.46
H 0.85 0.09 -0.50
H 5.26 -0.48 0.44
H 4.35 -1.69 1.38
H 4.47 -0.04 1.97

Vibrational wavenumbers, cm⁻¹: 22, 45, 62, 64, 94, 114, 140, 177, 210, 240, 272, 358, 373, 403, 424, 544, 588, 599, 626, 652, 674, 681, 690, 799, 908, 936, 937, 963, 991, 1006, 1016, 1026, 1070, 1140, 1153, 1225, 1278, 1319, 1321, 1334, 1350, 1375, 1411, 1451, 1481, 1488, 1699, 1724, 1809, 2177, 2997, 3067, 3143, 3157, 3182, 3184, 3221, 3253, 3260, 3460
Zero-point energy: 445 kJ/mol
Entropy at 298.15 K (vibrations below 60 cm^-1 counted as 60): 486.5 J/(mol K)
Rotational constants (GHz): 2.263, 0.399, 0.365